Conformers, computed (isolated molecules, atoms numbered as in the SMILES, hydrogens last, ±0.1 kcal/mol)

CC(=O)CC(=C=O)P(C)C:

conformer	shape	ΔE (kcal/mol)
1	C1-C2-C4-C5 -171°; C2-C4-C5-C6 -114°; C4-C5-P8-C9 -116°	0.00
2	C1-C2-C4-C5 83°; C2-C4-C5-C6 88°; C4-C5-P8-C9 122°	1.56

C[S@](=O)[C@](O)(C#N)CS:

conformer	shape	ΔE (kcal/mol)
1	C1-S2-C4-O5 75°; S2-C4-O5-H13 30°; S2-C4-C8-S9 67°; C4-C8-S9-H16 70°; hydrogen bond O5-H···O3 1.87 Å	0.00
2	C1-S2-C4-O5 73°; S2-C4-O5-H13 32°; S2-C4-C8-S9 68°; C4-C8-S9-H16 -79°; hydrogen bond O5-H···O3 1.90 Å	0.76
3	C1-S2-C4-O5 132°; S2-C4-O5-H13 -23°; S2-C4-C8-S9 62°; C4-C8-S9-H16 70°; hydrogen bond O5-H···O3 1.82 Å	0.84
4	C1-S2-C4-O5 71°; S2-C4-O5-H13 34°; S2-C4-C8-S9 -177°; C4-C8-S9-H16 -74°; hydrogen bond O5-H···O3 1.95 Å	1.56
5	C1-S2-C4-O5 133°; S2-C4-O5-H13 -25°; S2-C4-C8-S9 62°; C4-C8-S9-H16 -86°; hydrogen bond O5-H···O3 1.84 Å	2.24

C[S@](=O)[C@@](O)(C#N)CS:

conformer	shape	ΔE (kcal/mol)
1	C1-S2-C4-O5 75°; S2-C4-O5-H13 31°; S2-C4-C8-S9 -52°; C4-C8-S9-H16 -63°; hydrogen bond O5-H···O3 1.89 Å	0.00
2	C1-S2-C4-O5 -72°; S2-C4-O5-H13 -80°; S2-C4-C8-S9 72°; C4-C8-S9-H16 -75°	0.35
3	C1-S2-C4-O5 -66°; S2-C4-O5-H13 -157°; S2-C4-C8-S9 170°; C4-C8-S9-H16 68°	0.75
4	C1-S2-C4-O5 -72°; S2-C4-O5-H13 -74°; S2-C4-C8-S9 72°; C4-C8-S9-H16 95°	1.95
5	C1-S2-C4-O5 73°; S2-C4-O5-H13 35°; S2-C4-C8-S9 -175°; C4-C8-S9-H16 -62°; hydrogen bond O5-H···O3 1.96 Å	2.05

O=CN1CCc2noc(C(=O)O)c2C1:

conformer	shape	ΔE (kcal/mol)
1	O1-C2-N3-C4 -180°; O8-C9-C10-O11 178°; C9-C10-O12-H20 180°	0.00
2	O1-C2-N3-C4 -179°; O8-C9-C10-O11 -1°; C9-C10-O12-H20 179°	0.54
3	O1-C2-N3-C4 -7°; O8-C9-C10-O11 180°; C9-C10-O12-H20 0°	0.91
4	O1-C2-N3-C4 -177°; O8-C9-C10-O11 -14°; C9-C10-O12-H20 -9°	7.47

O=C[C@H](CBr)c1ccc([N+](=O)[O-])cc1:

conformer	shape	ΔE (kcal/mol)
1	O1-C2-C3-C4 6°; C2-C3-C4-Br5 174°; C2-C3-C6-C7 55°; C8-C9-N10-O11 -179°	0.00
2	O1-C2-C3-C4 24°; C2-C3-C4-Br5 71°; C2-C3-C6-C7 -126°; C8-C9-N10-O11 1°	0.56
3	O1-C2-C3-C4 -17°; C2-C3-C4-Br5 -70°; C2-C3-C6-C7 38°; C8-C9-N10-O11 -1°	1.57
4	O1-C2-C3-C4 -138°; C2-C3-C4-Br5 62°; C2-C3-C6-C7 78°; C8-C9-N10-O11 0°	1.98

C=Cc1cc(/C=N/O)cc2ccccc12:

conformer	shape	ΔE (kcal/mol)
1	C1-C2-C3-C4 -39°; C4-C5-C6-N7 1°; C6-N7-O8-H21 180°	0.00
2	C1-C2-C3-C4 38°; C4-C5-C6-N7 -179°; C6-N7-O8-H21 -179°	1.04